# Proton affinities (calculated, isolated molecules, 298.15 K, from a machine-learned potential, ±0.02 eV)

## NCc1cncc(O)c1

| ion formed | atom | proton affinity (eV) |
| --- | --- | --- |
| NCc1c[nH+]cc(O)c1 | N | 9.898 |
| [NH3+]Cc1cncc(O)c1 | N | 9.385 |
| NCc1cncc([OH2+])c1 | O | 7.633 |

## Nc1cncc(-c2ccccc2)c1

| ion formed | atom | proton affinity (eV) |
| --- | --- | --- |
| Nc1c[nH+]cc(-c2ccccc2)c1 | N | 10.037 |
| [NH3+]c1cncc(-c2ccccc2)c1 | N | 8.944 |

## Nc1cncc(Br)c1

| ion formed | atom | proton affinity (eV) |
| --- | --- | --- |
| Nc1c[nH+]cc(Br)c1 | N | 9.676 |
| [NH3+]c1cncc(Br)c1 | N | 8.658 |

## Nc1cncc(C(=O)O)c1

| ion formed | atom | proton affinity (eV) |
| --- | --- | --- |
| Nc1c[nH+]cc(C(=O)O)c1 | N | 9.703 |
| [NH3+]c1cncc(C(=O)O)c1 | N | 8.682 |
| Nc1cncc(C(O)=[OH+])c1 | O | 8.497 |

## Nc1cncc(C(F)(F)F)c1

| ion formed | atom | proton affinity (eV) |
| --- | --- | --- |
| Nc1c[nH+]cc(C(F)(F)F)c1 | N | 9.523 |
| [NH3+]c1cncc(C(F)(F)F)c1 | N | 8.508 |

## Nc1cncc(C=O)c1

| ion formed | atom | proton affinity (eV) |
| --- | --- | --- |
| Nc1c[nH+]cc(C=O)c1 | N | 9.606 |
| Nc1cncc(C=[OH+])c1 | O | 8.625 |
| [NH3+]c1cncc(C=O)c1 | N | 8.613 |

## Nc1cncc(F)c1

| ion formed | atom | proton affinity (eV) |
| --- | --- | --- |
| Nc1c[nH+]cc(F)c1 | N | 9.633 |
| [NH3+]c1cncc(F)c1 | N | 8.623 |

## Nc1cncc(N)c1

| ion formed | atom | proton affinity (eV) |
| --- | --- | --- |
| Nc1c[nH+]cc(N)c1 | N | 10.107 |
| Nc1cncc([NH3+])c1 | N | 9.032 |

## Nc1cncc(S)c1

| ion formed | atom | proton affinity (eV) |
| --- | --- | --- |
| Nc1c[nH+]cc(S)c1 | N | 9.821 |
| [NH3+]c1cncc(S)c1 | N | 8.801 |
| Nc1cncc([SH2+])c1 | S | 8.106 |

## Nc1cncc([N+](=O)[O-])c1

| ion formed | atom | proton affinity (eV) |
| --- | --- | --- |
| Nc1c[nH+]cc([N+](=O)[O-])c1 | N | 9.332 |

## O=C(O)c1cncc(CO)c1

| ion formed | atom | proton affinity (eV) |
| --- | --- | --- |
| O=C(O)c1c[nH+]cc(CO)c1 | N | 9.669 |
| OCc1cncc(C(O)=[OH+])c1 | O | 8.484 |
| O=C(O)c1cncc(C[OH2+])c1 | O | 7.951 |

## O=C(O)c1cncc(F)c1

| ion formed | atom | proton affinity (eV) |
| --- | --- | --- |
| O=C(O)c1c[nH+]cc(F)c1 | N | 9.186 |
| OC(=[OH+])c1cncc(F)c1 | O | 8.106 |